Computed geometry (isolated molecules, Å, at the energy minimum)

56
C17H33N5S
N 4.901 -3.497 -2.921
C 2.065 -1.503 -0.127
H 3.253 -4.043 -1.779
H 3.667 -1.938 1.236
C -2.671 2.058 1.941
H 2.110 0.150 -1.594
H 2.375 -2.130 -2.835
S -2.501 -0.158 3.629
H -4.226 1.450 -1.426
C 2.772 -0.428 -0.952
H -1.211 -1.611 2.287
H 5.834 -3.134 -2.775
H 1.861 -0.347 1.657
C -1.729 -0.677 2.071
H 0.876 -1.807 1.634
H 3.265 0.265 -0.264
C -0.746 0.374 1.566
H -3.200 2.053 4.037
H -5.225 3.906 1.758
H 3.518 -3.105 -4.454
H -4.000 0.558 1.071
N -4.736 3.852 0.872
H -0.723 2.461 1.151
H -1.465 2.019 3.737
C -1.461 1.647 1.068
H -0.986 1.276 -0.829
H -4.472 3.183 -1.602
C 3.229 -2.383 0.339
C -4.706 2.464 0.397
N 3.250 -1.657 -3.017
N 0.143 -0.130 0.521
H -5.254 4.427 0.221
H 4.851 -1.959 -4.322
H -2.486 -0.869 1.310
H -2.159 2.697 -1.960
H 1.412 -2.091 -0.784
H -5.720 2.068 0.257
H 4.676 -0.566 -2.004
C -2.427 1.642 3.387
H -0.409 -0.660 -0.146
C 1.227 -0.967 1.016
H -0.104 0.660 2.403
H 4.798 -4.456 -1.068
C 4.272 -3.677 -1.619
C -4.022 2.417 -0.963
C -4.044 1.576 1.454
N -1.843 1.455 -0.325
C 4.137 -2.551 -3.747
H -2.710 3.149 1.935
C -2.514 2.607 -0.933
H -2.260 3.543 -0.422
C 3.820 -1.196 -1.754
C 4.244 -2.374 -0.819
H -4.710 1.548 2.322
H 5.254 -2.195 -0.440
H 2.913 -3.395 0.603

Structure: N[C@H]1CCN[C@H]2[C@H](CSC[C@H]2NC[C@@H]2C[C@H]3CNCN[C@H]3C2)C1